Calculated reaction enthalpies from bond strengths (gas phase, 298.15 K, bond dissociation enthalpies in kcal/mol, machine-learned potential, ±0.5 kcal/mol)

NC1CCOCN1 + Br → NBr + C1CNCOC1
Broken: N-C in NC1CCOCN1 86.2, Br-H in Br 87.2
Formed: N-Br in NBr 52.1, C-H in C1CNCOC1 95.1
ΔH = 173.4 - 147.2 = 26.2 kcal/mol